**Calculated enthalpies of isomers (isolated molecules, 298.15 K)**

**C15H15NO (±0.3 kcal/mol)**

isomer: enthalpy above the lowest of these (kcal/mol)
C(=C/OCc1ccncc1)/Cc1ccccc1: 0.6
C(=C\OCc1ccncc1)/Cc1ccccc1: 0.0

**C17H21FO2S (±0.3 kcal/mol)**

CCO[C@]1(F)CC[C@@H]2[C@H](/C=C/c3ccccc3)CS[C@H]2O1: 2.9
CCO[C@]1(F)CC[C@H]2[C@@H](O1)SC[C@H]2/C=C/c1ccccc1: 0.6
CCO[C@]1(F)CC[C@H]2[C@H](/C=C/c3ccccc3)CS[C@H]2O1: 0.0
CCO[C@]1(F)CC[C@H]2[C@@H](O1)SC[C@H]2/C=C\c1ccccc1: 3.0

**C6H7NS (±0.4 kcal/mol)**

CSCC=C=CC#N: 1.9
N#CCC=C=CCS: 0.0
CC#C/N=C/C=C\S: 17.6

**C7H10N2O3 (±0.5 kcal/mol)**

CC(=O)OCC(=O)N(C)CC#N: 5.8
N#C[C@](O)(CC1CCC1)[N+](=O)[O-]: 94.8
COC/C=N/OC(=O)CCC#N: 58.8
N#CCCC(=O)OC(=O)CCN: 0.0

**C14H22F3NO2S (±0.3 kcal/mol)**

C#C[C@]1(OC(F)(F)F)CC[C@H](COC)C[C@@H](N(C)C)SC1: 2.7
C#C[C@]1(OC(F)(F)F)CC[C@H](COC)C[C@H](N(C)C)SC1: 0.0
C#C[C@]1(OC(F)(F)F)CC[C@@H](COC)C[C@@H](N(C)C)SC1: 0.4
C#C[C@]1(OC(F)(F)F)CC[C@@H](COC)C[C@H](N(C)C)SC1: 0.5

**C16H24F3NO3S (±1 kcal/mol)**

O=C(N[C@H]1CCCC[C@H]1OC(F)(F)F)[C@H]1CO[C@H]2CCSCC[C@@H]21: 0.0
C=C[C@H]1[C@@H](OC(F)(F)F)[C@H](S(C)(=O)=O)CC[C@@H]1/N=C/C1CCCC1: 41.2

**C7H12O2S2 (±0.2 kcal/mol)**

C[S@@](=O)C1=CCC[C@@H]1[S@](C)=O: 0.1
C[S@](=O)C1=CCC[C@H]1[S@](C)=O: 0.0
C[S@@](=O)C1=CCC[C@H]1[S@](C)=O: 0.9
C[S@](=O)C1=CCC[C@@H]1[S@](C)=O: 0.7

**C12H16N4O2S (±0.3 kcal/mol)**

C#CC(=O)[C@]1(O)CC[C@H](SCc2ncn(CN)n2)C1: 0.4
C#CC(=O)[C@]1(O)CC[C@@H](SCc2ncn(CN)n2)C1: 0.0